## Calculated conformers (isolated molecules, atoms numbered as in the SMILES, hydrogens last, machine-learned potential, ±0.1 kcal/mol)

### C=C[C@H](O/C=C\CC(=O)O)c1ccc(N)cc1

conformer	shape	energy above the lowest (kcal/mol)
1	C1-C2-C3-O4 129°; C2-C3-O4-C5 170°; C3-O4-C5-C6 171°; C5-C6-C7-C8 -84°; C6-C7-C8-O9 9°	0.00
2	C1-C2-C3-O4 1°; C2-C3-O4-C5 172°; C3-O4-C5-C6 167°; C5-C6-C7-C8 -154°; C6-C7-C8-O9 -8°	0.31
3	C1-C2-C3-O4 6°; C2-C3-O4-C5 77°; C3-O4-C5-C6 -178°; C5-C6-C7-C8 -79°; C6-C7-C8-O9 -117°	0.43
4	C1-C2-C3-O4 -122°; C2-C3-O4-C5 175°; C3-O4-C5-C6 169°; C5-C6-C7-C8 -145°; C6-C7-C8-O9 -8°	0.65
5	C1-C2-C3-O4 8°; C2-C3-O4-C5 75°; C3-O4-C5-C6 173°; C5-C6-C7-C8 -79°; C6-C7-C8-O9 -115°	0.75

### CC(=O)[C@H]1[C@H](F)CCN1CC(=O)c1ccc2cccnc2n1

conformer	shape	energy above the lowest (kcal/mol)
1	C1-C2-C4-C5 -90°; C8-N9-C10-C11 171°; N9-C10-C11-O12 4°; C10-C11-C13-C14 -177°	0.00
2	C1-C2-C4-C5 -77°; C8-N9-C10-C11 68°; N9-C10-C11-O12 -101°; C10-C11-C13-C14 -172°	0.48
3	C1-C2-C4-C5 85°; C8-N9-C10-C11 163°; N9-C10-C11-O12 97°; C10-C11-C13-C14 160°	0.69
4	C1-C2-C4-C5 -82°; C8-N9-C10-C11 72°; N9-C10-C11-O12 -2°; C10-C11-C13-C14 180°	1.18

### CSc1cnc(C)c2c1[C@](C#N)(NC(=O)c1nnon1)C[C@H]2N

conformer	shape	energy above the lowest (kcal/mol)
1	C1-S2-C3-C4 -72°; C9-C10-N13-C14 -169°; C10-N13-C14-O15 10°; N13-C14-C16-N17 -179°; C21-C22-N23-H35 56°	0.00
2	C1-S2-C3-C4 -18°; C9-C10-N13-C14 -173°; C10-N13-C14-O15 7°; N13-C14-C16-N17 4°; C21-C22-N23-H35 -62°	0.12
3	C1-S2-C3-C4 81°; C9-C10-N13-C14 -51°; C10-N13-C14-O15 -11°; N13-C14-C16-N17 -5°; C21-C22-N23-H35 -62°	0.38
4	C1-S2-C3-C4 9°; C9-C10-N13-C14 -48°; C10-N13-C14-O15 -10°; N13-C14-C16-N17 -5°; C21-C22-N23-H35 -72°	0.93
5	C1-S2-C3-C4 -68°; C9-C10-N13-C14 -63°; C10-N13-C14-O15 -10°; N13-C14-C16-N17 -7°; C21-C22-N23-H35 -66°	1.13

### NCCOC(=O)[C@H](O)C(N)=O

conformer	shape	energy above the lowest (kcal/mol)
1	H12-N1-C2-C3 -175°; N1-C2-C3-O4 -63°; C2-C3-O4-C5 142°; C3-O4-C5-O6 12°; O4-C5-C7-O8 -166°; hydrogen bond N1-H···O11 2.26 Å; hydrogen bond O8-H···O6 2.02 Å	0.00
2	H12-N1-C2-C3 56°; N1-C2-C3-O4 -61°; C2-C3-O4-C5 145°; C3-O4-C5-O6 11°; O4-C5-C7-O8 -163°; hydrogen bond O8-H···O6 2.04 Å	0.48
3	H12-N1-C2-C3 177°; N1-C2-C3-O4 64°; C2-C3-O4-C5 -180°; C3-O4-C5-O6 -1°; O4-C5-C7-O8 3°; hydrogen bond O8-H···O11 1.93 Å; hydrogen bond N10-H···O6 2.09 Å	1.09
4	H12-N1-C2-C3 -69°; N1-C2-C3-O4 62°; C2-C3-O4-C5 173°; C3-O4-C5-O6 0°; O4-C5-C7-O8 -178°; hydrogen bond O8-H···O6 1.98 Å	1.51

### NC[C@H]1C[C@H]2CCC[C@]2(C(F)(F)F)CN1

conformer	shape	energy above the lowest (kcal/mol)
1	H16-N1-C2-C3 47°; N1-C2-C3-C4 172°; C8-C9-C10-F11 49°; C2 on C3 equatorial; C6 on C5 equatorial; C8 on C9 equatorial; C10 on C9 axial	0.00
2	H16-N1-C2-C3 -77°; N1-C2-C3-C4 176°; C8-C9-C10-F11 -77°; C2 on C3 equatorial; C6 on C5 equatorial; C8 on C9 equatorial; C10 on C9 axial	0.04
3	H16-N1-C2-C3 152°; N1-C2-C3-C4 -71°; C8-C9-C10-F11 171°; C2 on C3 equatorial; C6 on C5 equatorial; C8 on C9 equatorial; C10 on C9 axial	0.99
4	H16-N1-C2-C3 73°; N1-C2-C3-C4 59°; C8-C9-C10-F11 -68°; C2 on C3 equatorial; C6 on C5 equatorial; C8 on C9 equatorial; C10 on C9 axial	1.09
5	H16-N1-C2-C3 59°; N1-C2-C3-C4 58°; C8-C9-C10-F11 172°; C2 on C3 equatorial; C6 on C5 equatorial; C8 on C9 equatorial; C10 on C9 axial	1.16

### NC[C@H]1C[C@H]2CCC[C@@]2(C(F)(F)F)CN1

conformer	shape	energy above the lowest (kcal/mol)
1	H16-N1-C2-C3 -145°; N1-C2-C3-C4 -173°; C8-C9-C10-F11 -169°; C2 on C3 equatorial; C6 on C5 equatorial; C8 on C9 axial; C10 on C9 equatorial	0.00
2	H16-N1-C2-C3 69°; N1-C2-C3-C4 -180°; C8-C9-C10-F11 -169°; C2 on C3 equatorial; C6 on C5 equatorial; C8 on C9 axial; C10 on C9 equatorial	0.47
3	H16-N1-C2-C3 179°; N1-C2-C3-C4 -67°; C8-C9-C10-F11 -61°	0.57
4	H16-N1-C2-C3 56°; N1-C2-C3-C4 66°; C8-C9-C10-F11 -48°; C2 on C3 equatorial; C6 on C5 equatorial; C8 on C9 axial; C10 on C9 equatorial	0.86
5	H16-N1-C2-C3 -176°; N1-C2-C3-C4 -178°; C8-C9-C10-F11 -52°	1.51